## Calculated enthalpies of homolysis (isolated molecules, 298.15 K, from a machine-learned potential, ±0.02 eV)

### N#Cc1ccncc1Cc1ccccc1

{"bond": "C-C", "radicals_formed": "[C]#N + [c]1ccncc1Cc1ccccc1", "enthalpy_of_homolysis_ev": 5.746}
{"bond": "C-H", "radicals_formed": "N#Cc1[c]cncc1Cc1ccccc1 + [H]", "enthalpy_of_homolysis_ev": 4.974}
{"bond": "C-H", "radicals_formed": "N#Cc1ccncc1Cc1cc[c]cc1 + [H]", "enthalpy_of_homolysis_ev": 4.901}
{"bond": "C-H", "radicals_formed": "N#Cc1ccncc1Cc1c[c]ccc1 + [H]", "enthalpy_of_homolysis_ev": 4.887}
{"bond": "C-H", "radicals_formed": "N#Cc1ccncc1Cc1[c]cccc1 + [H]", "enthalpy_of_homolysis_ev": 4.878}
{"bond": "C-H", "radicals_formed": "N#Cc1c[c]ncc1Cc1ccccc1 + [H]", "enthalpy_of_homolysis_ev": 4.696}
{"bond": "C-H", "radicals_formed": "N#Cc1ccn[c]c1Cc1ccccc1 + [H]", "enthalpy_of_homolysis_ev": 4.664}
{"bond": "C-C", "radicals_formed": "N#Cc1[c]cncc1 + [CH2]c1ccccc1", "enthalpy_of_homolysis_ev": 4.098}
{"bond": "C-C", "radicals_formed": "[CH2]c1cnccc1C#N + [c]1ccccc1", "enthalpy_of_homolysis_ev": 3.928}
{"bond": "C-H", "radicals_formed": "N#Cc1ccncc1[CH]c1ccccc1 + [H]", "enthalpy_of_homolysis_ev": 3.618}

### CS(=O)(=O)CNCCN

{"bond": "C-H", "radicals_formed": "[CH2]S(=O)(=O)CNCCN + [H]", "enthalpy_of_homolysis_ev": 4.529}
{"bond": "N-H", "radicals_formed": "CS(=O)(=O)CNCC[NH] + [H]", "enthalpy_of_homolysis_ev": 4.335}
{"bond": "N-H", "radicals_formed": "CS(=O)(=O)C[N]CCN + [H]", "enthalpy_of_homolysis_ev": 4.178}
{"bond": "C-H", "radicals_formed": "CS(=O)(=O)CN[CH]CN + [H]", "enthalpy_of_homolysis_ev": 4.010}
{"bond": "C-H", "radicals_formed": "CS(=O)(=O)CNC[CH]N + [H]", "enthalpy_of_homolysis_ev": 3.999}
{"bond": "C-H", "radicals_formed": "CS(=O)(=O)[CH]NCCN + [H]", "enthalpy_of_homolysis_ev": 3.918}
{"bond": "C-N", "radicals_formed": "[CH2]CNCS(C)(=O)=O + [NH2]", "enthalpy_of_homolysis_ev": 3.800}
{"bond": "C-N", "radicals_formed": "[CH2]S(C)(=O)=O + [NH]CCN", "enthalpy_of_homolysis_ev": 3.770}
{"bond": "C-N", "radicals_formed": "CS(=O)(=O)C[NH] + [CH2]CN", "enthalpy_of_homolysis_ev": 3.747}
{"bond": "C-C", "radicals_formed": "[CH2]NCS(C)(=O)=O + [CH2]N", "enthalpy_of_homolysis_ev": 3.318}
{"bond": "C-S", "radicals_formed": "[CH3] + NCCNC[S](=O)=O", "enthalpy_of_homolysis_ev": 2.969}
{"bond": "C-S", "radicals_formed": "C[S](=O)=O + [CH2]NCCN", "enthalpy_of_homolysis_ev": 2.831}